Heats of reaction (calculated, gas phase, 298.15 K, from a machine-learned potential, ±3 kJ/mol):

{"reaction": "ClC1SCCC2CNCC21 + Cl (hydrogen chloride) -> C1CC2CNCC2CS1 + ClCl (chlorine)", "type": "reverse of the chlorination of a saturated carbon", "reaction_enthalpy_kj_per_mol": 122.5, "gibbs_energy_of_reaction_kj_per_mol": 118.7, "log10_k": -20.8}
{"reaction": "ClC1CNC2CNCC12 + Cl (hydrogen chloride) -> C1CC2CNCC2N1 + ClCl (chlorine)", "type": "reverse of the chlorination of a saturated carbon", "reaction_enthalpy_kj_per_mol": 134.5, "gibbs_energy_of_reaction_kj_per_mol": 131.9, "log10_k": -23.1}
{"reaction": "ClC12CNCC1CCS2 + Cl (hydrogen chloride) -> C1CC2CNCC2S1 + ClCl (chlorine)", "type": "reverse of the chlorination of a saturated carbon", "reaction_enthalpy_kj_per_mol": 126.8, "gibbs_energy_of_reaction_kj_per_mol": 124.4, "log10_k": -21.8}
{"reaction": "ClC1CCC2CNCNC12 + Cl (hydrogen chloride) -> C1CC2CNCNC2C1 + ClCl (chlorine)", "type": "reverse of the chlorination of a saturated carbon", "reaction_enthalpy_kj_per_mol": 133.1, "gibbs_energy_of_reaction_kj_per_mol": 130.0, "log10_k": -22.8}
{"reaction": "ClC1CC2CNCNC2N1 + Cl (hydrogen chloride) -> C1CC2CNCNC2N1 + ClCl (chlorine)", "type": "reverse of the chlorination of a saturated carbon", "reaction_enthalpy_kj_per_mol": 153.3, "gibbs_energy_of_reaction_kj_per_mol": 151.2, "log10_k": -26.5}
{"reaction": "ClC1NCC2CCCC2O1 + Cl (hydrogen chloride) -> C1CC2CNCOC2C1 + ClCl (chlorine)", "type": "reverse of the chlorination of a saturated carbon", "reaction_enthalpy_kj_per_mol": 144.6, "gibbs_energy_of_reaction_kj_per_mol": 142.8, "log10_k": -25.0}
{"reaction": "ClC1CCC2SCNCC12 + Cl (hydrogen chloride) -> C1CC2CNCSC2C1 + ClCl (chlorine)", "type": "reverse of the chlorination of a saturated carbon", "reaction_enthalpy_kj_per_mol": 129.9, "gibbs_energy_of_reaction_kj_per_mol": 128.9, "log10_k": -22.6}
{"reaction": "O=S1CNCC2CCSC21 + O (water) -> C1CC2CNCSC2S1 + OO (hydrogen peroxide)", "type": "reverse of the oxidation of the sulfur atom with hydrogen peroxide", "reaction_enthalpy_kj_per_mol": 221.0, "gibbs_energy_of_reaction_kj_per_mol": 214.7, "log10_k": -37.6}